Geometry, computed (gas phase, Å, at the energy minimum)

C=CC/N=C\C=C/c1ccc(F)cc1, C12H12FN

26
C=CC/N=C\C=C/c1ccc(F)cc1 C12H12FN
H -0.021 -1.175 0.758
C -3.561 -1.646 -1.326
C 1.775 2.316 1.056
H 1.923 -0.718 -0.440
H 1.143 3.192 1.121
H -1.695 0.523 -1.208
C -0.671 -1.059 -0.106
H 3.305 3.125 2.350
C 3.410 0.074 0.873
C 0.066 1.303 -0.411
C -2.144 -2.015 -1.661
C 2.978 2.291 1.746
C -4.003 -1.279 -0.126
H -2.151 -2.995 -2.141
C 3.771 1.163 1.644
C 2.199 0.112 0.193
C -0.797 0.297 -0.649
H -0.209 2.291 -0.761
H -5.043 -1.030 0.026
H -1.758 -1.309 -2.406
H -3.344 -1.234 0.729
C 1.354 1.223 0.289
F 4.940 1.132 2.302
N -1.285 -2.112 -0.493
H -4.254 -1.696 -2.159
H 4.073 -0.775 0.800

Rotational constants (GHz): 2.140, 0.256, 0.241

C=CC/N=C\C=C\c1ccc(F)cc1, C12H12FN

26
C=CC/N=C\C=C\c1ccc(F)cc1 C12H12FN
H -0.010 3.500 0.038
C 1.978 -2.376 -0.692
C 1.142 -0.387 0.494
C -0.273 -1.667 -1.142
C 0.932 -1.480 -0.454
H -1.435 4.064 -0.996
C -1.079 3.580 -0.099
C 0.628 -3.588 -2.230
H 1.655 1.589 2.118
H 2.917 -2.242 -0.172
C -0.433 -2.719 -2.030
C 1.836 -3.438 -1.577
H -1.095 -0.981 -0.993
C 0.222 0.491 0.930
H -1.970 1.406 2.075
F 0.475 -4.607 -3.089
H 2.639 -4.135 -1.763
H -1.356 -2.871 -2.569
H -0.800 0.446 0.579
H -2.076 2.939 2.910
C -1.935 3.115 0.807
C 0.598 1.552 1.858
H -3.001 3.227 0.641
H 2.153 -0.292 0.879
C -1.568 2.427 2.091
N -0.145 2.448 2.386

Rotational constants (GHz): 1.791, 0.253, 0.233

O[C@H](c1cnsc1)c1cnnc2cccc(F)c12, C12H8FN3OS

26
O[C@H](c1cnsc1)c1cnnc2cccc(F)c12 C12H8FN3OS
H -1.086 -2.807 3.119
H 0.160 0.574 -3.392
C 0.845 1.181 1.788
N -1.929 2.919 -1.789
N -0.110 -0.476 3.064
H 1.759 0.457 -1.293
C -0.344 1.275 -2.746
C 0.220 -0.809 0.664
C -0.009 1.634 -1.466
C -0.210 -1.248 1.942
C -0.476 -2.973 -0.228
C 0.765 0.497 0.599
H 1.273 2.169 1.825
C -0.954 2.576 -0.973
C 0.066 -1.734 -0.397
F 0.489 -1.388 -1.628
S -1.750 2.105 -3.208
H -0.560 -3.628 -1.083
N 0.415 0.705 2.987
C -0.775 -2.533 2.122
H -0.918 3.022 0.012
H 2.165 2.784 -1.131
H -1.337 -4.359 1.181
O 2.017 2.269 -0.335
C 1.193 1.165 -0.689
C -0.907 -3.377 1.055

Rotational constants (GHz): 0.625, 0.299, 0.247

O=C(c1nnno1)[C@]12CN[C@H]([N+](=O)[O-])C[C@@H]1CCN2, C9H12N6O4

31
O=C(c1nnno1)[C@]12CN[C@H]([N+](=O)[O-])C[C@@H]1CCN2 C9H12N6O4
O -1.837 2.727 -2.710
H 2.970 -1.297 0.372
C -0.509 -2.547 0.101
H 3.422 -0.074 1.560
N -0.671 -2.921 1.333
C 0.930 1.091 -0.017
H -0.896 1.009 1.908
H -2.802 0.729 0.227
H 3.047 1.581 -0.094
H 0.069 0.927 -1.999
H 1.234 -1.423 1.988
C 2.398 0.719 -0.227
C -1.036 0.210 1.171
H -1.534 -0.623 1.660
H 2.560 0.318 -1.224
H -1.351 2.679 0.053
O -0.971 -3.423 -0.773
C 0.185 -1.303 -0.399
N -1.488 -4.466 0.035
N -1.824 0.606 0.003
C -1.320 1.809 -0.619
H 0.896 1.824 0.795
N -2.290 2.194 -1.715
C 0.325 -0.163 0.611
O -3.474 1.990 -1.496
N -1.295 -4.147 1.227
C 2.653 -0.366 0.849
C 0.088 1.624 -1.164
H 0.468 2.577 -1.524
O 0.688 -1.347 -1.495
N 1.365 -0.514 1.562

Rotational constants (GHz): 0.562, 0.306, 0.237

O=C(c1nnno1)[C@]12CN[C@@H]([N+](=O)[O-])C[C@@H]1CCN2, C9H12N6O4

31
O=C(c1nnno1)[C@]12CN[C@@H]([N+](=O)[O-])C[C@@H]1CCN2 C9H12N6O4
N 0.622 -1.785 -2.792
C -0.484 -0.882 -2.147
C -0.626 2.513 0.751
H 1.310 -1.267 3.132
C 0.022 -1.314 0.236
H -1.329 -1.677 1.896
C 0.373 0.164 0.380
H 0.038 -2.790 1.834
H -0.110 -0.222 3.208
N 0.495 3.139 0.941
C -0.987 -1.551 -0.871
H 0.270 0.860 -2.818
H -1.250 -0.887 -2.920
N 1.220 0.126 1.559
C 0.553 -0.769 2.531
O 1.564 -1.218 -3.319
C -0.269 -1.760 1.670
O -1.942 0.614 1.020
C 1.019 0.614 -0.916
O 0.449 -2.991 -2.773
H 1.450 1.039 1.929
H 1.915 0.011 -1.087
N -1.100 4.614 0.814
N 0.130 4.469 0.976
O -1.665 3.324 0.662
H -1.949 -1.110 -0.621
H -1.132 -2.611 -1.061
C -0.854 1.022 0.694
H 0.968 -1.778 -0.062
H 1.311 1.661 -0.899
N -0.014 0.443 -1.944

Rotational constants (GHz): 0.695, 0.276, 0.238

C[C@H]1CO[C@H](Br)C1, C5H9BrO

16
C[C@H]1CO[C@H](Br)C1 C5H9BrO
C -1.377 0.464 1.266
H -0.181 1.513 -0.175
H -2.332 0.752 0.828
H -1.481 -0.541 1.676
C 0.960 -0.731 -1.362
H 1.148 -1.613 -1.961
C -0.269 0.504 0.229
H -1.170 1.145 2.090
H 1.005 -0.519 1.690
H -1.090 -0.069 -1.737
H 1.761 0.914 0.963
Br 1.583 0.763 -2.553
C 1.097 0.071 0.779
O 1.700 -0.784 -0.211
H -0.889 -1.406 -0.582
C -0.466 -0.463 -0.940

Rotational constants (GHz): 3.798, 1.004, 0.928